**Conformers of O=C(Nc1cnc(F)cc1/C=N/O)[C@@]12CCNC[C@@H]1COCC2, calculated (isolated molecules, atoms numbered as in the SMILES, hydrogens last, from a machine-learned potential, ±0.4 kJ/mol)**

{"conformer": "1", "shape": "O1-C2-N3-C4 1°; C2-N3-C4-C5 -7°; C9-C10-C11-N12 -178°; C11-N12-O13-H28 180°; O1-C2-C14-C15 86°; C2 on C14 equatorial; C23 on C14 axial; C20 on C19 equatorial; C2 on C14 axial; C15 on C14 equatorial; C18 on C19 axial; hydrogen bond N3-H···N12 1.92 Å", "energy_above_the_lowest_kj_per_mol": 0.0}
{"conformer": "2", "shape": "O1-C2-N3-C4 12°; C2-N3-C4-C5 116°; C9-C10-C11-N12 -8°; C11-N12-O13-H28 179°; O1-C2-C14-C15 -102°; C2 on C14 equatorial; C23 on C14 axial; C20 on C19 equatorial; C2 on C14 axial; C15 on C14 equatorial; C18 on C19 axial", "energy_above_the_lowest_kj_per_mol": 15.2}
{"conformer": "3", "shape": "O1-C2-N3-C4 6°; C2-N3-C4-C5 -17°; C9-C10-C11-N12 -177°; C11-N12-O13-H28 -180°; O1-C2-C14-C15 79°; hydrogen bond N3-H···N12 1.92 Å", "energy_above_the_lowest_kj_per_mol": 19.0}
{"conformer": "4", "shape": "O1-C2-N3-C4 1°; C2-N3-C4-C5 42°; C9-C10-C11-N12 20°; C11-N12-O13-H28 -180°; O1-C2-C14-C15 -100°; C2 on C14 equatorial; C23 on C14 axial; C20 on C19 equatorial; C2 on C14 axial; C15 on C14 equatorial; C18 on C19 axial", "energy_above_the_lowest_kj_per_mol": 19.1}
{"conformer": "5", "shape": "O1-C2-N3-C4 -2°; C2-N3-C4-C5 -20°; C9-C10-C11-N12 174°; C11-N12-O13-H28 178°; O1-C2-C14-C15 95°; hydrogen bond N3-H···N12 2.17 Å; hydrogen bond N3-H···N17 2.02 Å", "energy_above_the_lowest_kj_per_mol": 27.8}